Computed positions (Å), a relaxed molecule. Atoms in the order of the SMILES, hydrogens last

N#C[C@@](O)(Cc1ccc([N+](=O)[O-])cc1)C1CC1

atom  x (Å)   y (Å)   z (Å)
N1    1.129   2.452   -1.806
C2    1.485   1.753   -0.955
C3    1.952   0.851   0.127
O4    3.200   1.315   0.612
C5    0.999   0.958   1.329
C6    -0.397  0.482   1.044
C7    -0.769  -0.828  1.352
C8    -2.044  -1.295  1.067
C9    -2.943  -0.429  0.465
N10   -4.293  -0.914  0.153
O11   -4.563  -2.067  0.458
O12   -5.061  -0.138  -0.395
C13   -2.613  0.880   0.152
C14   -1.333  1.329   0.450
C15   2.071   -0.563  -0.390
C16   1.188   -1.095  -1.477
C17   2.638   -0.826  -1.761
H18   3.863   1.124   -0.058
H19   0.996   1.998   1.655
H20   1.452   0.364   2.122
H21   -0.054  -1.489  1.821
H22   -2.348  -2.303  1.300
H23   -3.346  1.521   -0.310
H24   -1.060  2.348   0.211
H25   2.358   -1.252  0.394
H26   0.861   -2.120  -1.389
H27   0.467   -0.420  -1.914
H28   3.305   -1.665  -1.870
H29   2.861   0.026   -2.387

Bonds of each atom but hydrogen, with their lengths:
N1: C2 1.157
C2: N1 1.157, C3 1.484
C3: C2 1.484, O4 1.417, C5 1.538, C15 1.510
O4: C3 1.417, H18 0.962
C5: C3 1.538, C6 1.502, H19 1.090, H20 1.089
C6: C5 1.502, C7 1.396, C14 1.395
C7: C6 1.396, C8 1.387, H21 1.081
C8: C7 1.387, C9 1.386, H22 1.078
C9: C8 1.386, N10 1.468, C13 1.386
N10: C9 1.468, O11 1.223, O12 1.222
O11: N10 1.223
O12: N10 1.222
C13: C9 1.386, C14 1.389, H23 1.078
C14: C6 1.395, C13 1.389, H24 1.082
C15: C3 1.510, C16 1.498, C17 1.507, H25 1.082
C16: C15 1.498, C17 1.502, H26 1.079, H27 1.080
C17: C15 1.507, C16 1.502, H28 1.077, H29 1.081

Double bond: N10=O11
Triple bond: N1#C2
Aromatic bonds: C6:C7, C6:C14, C7:C8, C8:C9, C9:C13, C13:C14